Geometry (computed, gas phase, Å, at the energy minimum)

CSCC(=O)/C=C\CC1CC1, C9H14OS

25
C9H14OS
C 3.058 0.316 1.796
S 1.824 0.550 3.086
C 0.784 1.791 2.278
C 0.136 1.164 1.064
O 0.605 1.367 -0.043
C -1.016 0.277 1.338
C -1.892 -0.181 0.431
C -1.888 0.041 -1.048
C -1.474 -1.217 -1.781
C -0.778 -1.090 -3.105
C -0.011 -1.537 -1.888
H 3.590 1.245 1.605
H 3.755 -0.430 2.169
H 2.604 -0.041 0.875
H 1.383 2.647 1.974
H 0.047 2.091 3.021
H -1.163 0.019 2.379
H -2.696 -0.806 0.808
H -2.896 0.323 -1.363
H -1.208 0.846 -1.311
H -2.142 -2.061 -1.669
H -0.993 -1.823 -3.868
H -0.592 -0.091 -3.470
H 0.291 -2.571 -1.834
H 0.671 -0.827 -1.444

Rotational constants (GHz): 1.795, 0.470, 0.423

CSCC(=O)/C=C\CCO, C7H12O2S

22
C7H12O2S
C 0.441 -3.316 -0.161
S -1.292 -2.966 0.187
C -1.567 -1.607 -0.977
C -0.696 -0.443 -0.577
O 0.345 -0.232 -1.183
C -1.146 0.344 0.588
C -0.784 1.609 0.847
C 0.150 2.464 0.053
C 1.579 2.424 0.599
O 2.125 1.124 0.604
H 0.573 -3.590 -1.205
H 0.713 -4.158 0.471
H 1.075 -2.467 0.082
H -2.625 -1.362 -0.900
H -1.322 -1.918 -1.991
H -1.858 -0.148 1.238
H -1.213 2.067 1.732
H -0.194 3.499 0.089
H 0.167 2.150 -0.989
H 1.601 2.783 1.629
H 2.194 3.101 -0.002
H 1.732 0.642 -0.134

Rotational constants (GHz): 2.196, 0.591, 0.532

CSCC(=O)/C=C\CCc1ccccc1, C13H16OS

31
C13H16OS
C -1.520 -1.171 -1.921
S -3.004 -0.246 -1.483
C -2.446 1.414 -1.933
C -1.194 1.771 -1.162
O -0.135 1.898 -1.749
C -1.364 1.901 0.304
C -0.384 2.032 1.209
C 1.093 2.059 0.988
C 1.791 0.913 1.739
C 1.463 -0.443 1.173
C 0.486 -1.252 1.752
C 0.189 -2.505 1.222
C 0.869 -2.965 0.100
C 1.837 -2.162 -0.494
C 2.127 -0.911 0.038
H -0.676 -0.890 -1.295
H -1.274 -1.019 -2.970
H -1.749 -2.220 -1.751
H -2.239 1.477 -2.999
H -3.266 2.083 -1.672
H -2.387 1.857 0.656
H -0.692 2.104 2.249
H 1.325 2.013 -0.071
H 1.477 3.006 1.378
H 1.514 0.946 2.795
H 2.868 1.074 1.685
H -0.041 -0.903 2.630
H -0.567 -3.120 1.688
H 0.647 -3.941 -0.308
H 2.369 -2.510 -1.369
H 2.882 -0.290 -0.429

Rotational constants (GHz): 0.677, 0.449, 0.332